**Effects of one substituent (calculated, isolated molecules, 298.15 K, ±0.02 eV)**

**Bond dissociation enthalpy**

substituent: molecule, product, bond dissociation enthalpy (eV)
carboxy: CC(C)(C)CNS(=O)(=O)CC(=O)O, CC(C)(C)[CH]NS(=O)(=O)CC(=O)O + [H], 4.144
ethynyl: C#CCS(=O)(=O)NCC(C)(C)C, C#CCS(=O)(=O)N[CH]C(C)(C)C + [H], 4.138
methyl: CCS(=O)(=O)NCC(C)(C)C, CCS(=O)(=O)N[CH]C(C)(C)C + [H], 4.124
dimethylamino: CN(C)CS(=O)(=O)NCC(C)(C)C, CN(C)CS(=O)(=O)N[CH]C(C)(C)C + [H], 4.186
cyano: CC(C)(C)CNS(=O)(=O)CC#N, CC(C)(C)[CH]NS(=O)(=O)CC#N + [H], 4.143
acetyl: CC(=O)CS(=O)(=O)NCC(C)(C)C, CC(=O)CS(=O)(=O)N[CH]C(C)(C)C + [H], 4.157
bromo: CC(C)(C)CNS(=O)(=O)CBr, CC(C)(C)[CH]NS(=O)(=O)CBr + [H], 4.144
mercapto: CC(C)(C)CNS(=O)(=O)CS, CC(C)(C)[CH]NS(=O)(=O)CS + [H], 4.137

**Oxidation of the sulfur atom with hydrogen peroxide with OO**

substituent: molecule, product, reaction enthalpy (eV)
methylsulfonyl: CS(=O)(=O)CSCCCO, CS(=O)(=O)CS(=O)CCCO + O, -2.182
H: CSCCCO, CS(=O)CCCO + O, -2.389
formyl: O=CCSCCCO, O=CCS(=O)CCCO + O, -2.258
difluoromethyl: OCCCSCC(F)F, O=S(CCCO)CC(F)F + O, -2.190
carboxymethyl: O=C(O)CCSCCCO, O=C(O)CCS(=O)CCCO + O, -2.295
cyanomethyl: N#CCCSCCCO, N#CCCS(=O)CCCO + O, -2.246

**Proton affinity**

substituent: molecule, product, proton affinity (eV)
methylthio: CSCC(=O)CC#N, CSCC(=[OH+])CC#N, 8.188
chloro: N#CCC(=O)CCl, N#CCC(=[OH+])CCl, 7.804
formyl: N#CCC(=O)CC=O, N#CCC(=[OH+])CC=O, 8.199
hydroxy: N#CCC(=O)CO, N#CCC(=[OH+])CO, 8.040
dihydroxyboryl: N#CCC(=O)CB(O)O, N#CCC(=[OH+])CB(O)O, 8.302
trifluoromethyl: N#CCC(=O)CC(F)(F)F, N#CCC(=[OH+])CC(F)(F)F, 7.619
H: CC(=O)CC#N, CC(=[OH+])CC#N, 7.969
cyano: N#CCC(=O)CC#N, N#CCC(=[OH+])CC#N, 7.460